Isomers, computed (isolated molecules, 298.15 K):

C11H11F4NO (±1.1 kJ/mol):

{"isomer": "CO/C(CC(F)(F)F)=N/Cc1ccc(F)cc1", "relative_enthalpy_kj_per_mol": 0}
{"isomer": "CO/C(CC(F)(F)F)=N\\Cc1ccc(F)cc1", "relative_enthalpy_kj_per_mol": 19}

C18H34N4O (±4 kJ/mol):

{"isomer": "CN(C)[C@@]12CCN[C@@H]1CCN(CO[C@H]1CC[C@@H]3NCCC[C@@H]31)C2", "relative_enthalpy_kj_per_mol": 0}
{"isomer": "C=C[C@@]1(NN)CCN[C@@]23CCNC[C@]2(CC)C[C@@H](CCO)C[C@@H]13", "relative_enthalpy_kj_per_mol": 57}

C11H12BNO4 (±3 kJ/mol):

{"isomer": "C#C[C@@]1(O)Cc2nc(CCO)cc(B(O)O)c21", "relative_enthalpy_kj_per_mol": 0}
{"isomer": "O=[N+]([O-])c1ccc([C@@H]2C[C@H]2/C=C\\B(O)O)cc1", "relative_enthalpy_kj_per_mol": 83}

C6H10BrO2P (±0.8 kJ/mol):

{"isomer": "CP(C)[C@@H]1C(=O)OC[C@H]1Br", "relative_enthalpy_kj_per_mol": 0}
{"isomer": "CP(C)[C@@H]1C(=O)OC[C@@H]1Br", "relative_enthalpy_kj_per_mol": 7}

C4H5N3O (±1.5 kJ/mol):

{"isomer": "Nc1nccc(O)n1", "relative_enthalpy_kj_per_mol": 0}
{"isomer": "NC(=O)c1c[nH]cn1", "relative_enthalpy_kj_per_mol": 4}
{"isomer": "Nc1ccnc(O)n1", "relative_enthalpy_kj_per_mol": 6}
{"isomer": "C=CNC(=O)NC#N", "relative_enthalpy_kj_per_mol": 113}
{"isomer": "O/N=C\\c1cn[nH]c1", "relative_enthalpy_kj_per_mol": 276}
{"isomer": "[N-]=[N+]=N/C=C\\[C@@H]1CO1", "relative_enthalpy_kj_per_mol": 422}

C7H14N2O3 (±0.9 kJ/mol):

{"isomer": "CO[C@@H]1OCNCC[C@H]1/C=N/O", "relative_enthalpy_kj_per_mol": 0}
{"isomer": "CO[C@@H]1OCNCC[C@H]1/C=N\\O", "relative_enthalpy_kj_per_mol": 0}
{"isomer": "CO[C@@H]1OCNCC[C@@H]1/C=N/O", "relative_enthalpy_kj_per_mol": 6}
{"isomer": "CO[C@@H]1OCNCC[C@@H]1/C=N\\O", "relative_enthalpy_kj_per_mol": 8}

C7H15BO3Si (±0.9 kJ/mol):

{"isomer": "C[Si](C)(C)/C=C/[C@@H](C=O)B(O)O", "relative_enthalpy_kj_per_mol": 0}
{"isomer": "C[Si](C)(C)/C=C\\[C@@H](C=O)B(O)O", "relative_enthalpy_kj_per_mol": 9}

C11H15N5O3 (±1.2 kJ/mol):

{"isomer": "NN[C@@H]1N[C@H](CC(=O)c2ccncn2)C[C@H]1C(=O)O", "relative_enthalpy_kj_per_mol": 0}
{"isomer": "NN[C@@H]1N[C@@H](CC(=O)c2ccncn2)C[C@H]1C(=O)O", "relative_enthalpy_kj_per_mol": 1}
{"isomer": "NN[C@@H]1N[C@@H](CC(=O)c2ccncn2)C[C@@H]1C(=O)O", "relative_enthalpy_kj_per_mol": 4}
{"isomer": "NN[C@@H]1N[C@H](CC(=O)c2ccncn2)C[C@@H]1C(=O)O", "relative_enthalpy_kj_per_mol": 11}